Distorted molecules: computed positions (nm) and forces (kJ/mol/nm, ±9); atoms in the order of the SMILES, hydrogens last

## COCN(C)/C=C\Cl

Energy above the relaxed shape: 230.1 kJ/mol

atom x y z Fx Fy Fz
C1 0.0065 0.2208 -0.0562 -218 -1773 6294
O2 0.0164 0.1240 -0.1526 -713 1538 -1410
C3 0.0847 0.0135 -0.1191 2661 -2469 1217
N4 0.0176 -0.0841 -0.0242 875 2504 -745
C5 -0.1123 -0.1242 -0.0708 -10 -2617 3401
C6 0.0386 -0.0529 0.1072 4673 1378 -1514
C7 0.0048 -0.1009 0.2218 -3032 -2359 2188
Cl8 -0.1448 -0.2105 0.2375 1236 837 33
H9 0.1012 0.2623 0.0004 -1086 -1312 -1464
H10 -0.0649 0.1673 0.0485 1991 1511 -2700
H11 -0.0503 0.3055 -0.0748 -1077 1092 -1450
H12 0.1908 0.0397 -0.0817 -1575 -306 197
H13 0.1113 -0.0477 -0.2067 -817 481 -157
H14 -0.1232 -0.2319 -0.0269 -277 1707 -1181
H15 -0.1925 -0.0650 -0.0246 55 50 -826
H16 -0.0970 -0.1260 -0.1728 -897 -47 -2172
H17 0.1407 0.0034 0.1122 -1844 -727 316
H18 0.0558 -0.0990 0.3160 54 512 -26

## COP(=O)(OC)OCCCCCl

Energy above the relaxed shape: 860.7 kJ/mol

atom x y z Fx Fy Fz
C1 -0.3541 -0.1023 -0.0153 -17539 -15780 -6715
O2 -0.2761 -0.0337 0.0202 18449 20295 6959
P3 -0.1295 0.0054 -0.0585 -3821 -4667 5772
O4 -0.0840 -0.1261 -0.0698 3301 -4950 -1134
O5 -0.1627 0.0753 -0.1776 -60 4219 -7673
C6 -0.0409 0.0775 -0.2842 -811 1127 4146
O7 -0.0469 0.0933 0.0256 2251 3665 3510
C8 0.0108 0.0643 0.1611 -586 660 8
C9 0.1533 0.1076 0.1758 1419 -791 -2956
C10 0.2474 0.0375 0.0437 561 2039 1518
C11 0.2509 -0.1124 0.0513 1081 4662 6742
Cl12 0.3142 -0.1623 0.2253 -429 104 -2048
H13 -0.4517 -0.0991 0.0708 1576 -419 -2639
H14 -0.3935 -0.0902 -0.1359 306 -287 2680
H15 -0.3051 -0.2020 -0.0044 -1649 -1366 -853
H16 0.0276 0.1544 -0.2439 -275 -661 -212
H17 -0.0864 0.1108 -0.3683 -1277 643 -2388
H18 -0.0047 -0.0210 -0.2835 495 -1065 -169
H19 -0.0466 0.1243 0.2378 -25 -1251 -976
H20 0.0088 -0.0417 0.1623 -640 -929 869
H21 0.1994 0.0749 0.2754 -760 463 -1554
H22 0.1515 0.2154 0.1610 629 83 243
H23 0.3553 0.0743 0.0747 -1945 -416 -1277
H24 0.2172 0.0609 -0.0730 570 66 3080
H25 0.1633 -0.1496 0.0397 -5667 -2604 -100
H26 0.3024 -0.1400 -0.0227 4844 -2837 -4831